Heats of reaction (computed, gas phase, 298.15 K, ±0.6 kcal/mol)

reaction: ΔH (kcal/mol)
- NCc1ncccc1F + chlorine, ClCl → NC(Cl)c1ncccc1F + hydrogen chloride, Cl: -34.1
- NCc1ncccc1F + chlorine, ClCl → NCc1nc(Cl)ccc1F + hydrogen chloride, Cl: -30.0
- NCc1ncccc1F + nitric acid, O[N+](=O)[O-] → NCc1nccc([N+](=O)[O-])c1F + water, O: -21.4
- NCc1ncccc1F + chlorine, ClCl → NCc1nccc(Cl)c1F + hydrogen chloride, Cl: -26.7
- Nc1cccnc1Br + nitric acid, O[N+](=O)[O-] → Nc1c([N+](=O)[O-])ccnc1Br + water, O: -29.4
- Nc1cccnc1Br + chlorine, ClCl → Nc1cc(Cl)cnc1Br + hydrogen chloride, Cl: -28.2
- Nc1cccnc1Br + chlorine, ClCl → Nc1ccc(Cl)nc1Br + hydrogen chloride, Cl: -29.5
- Nc1cccnc1Br + nitric acid, O[N+](=O)[O-] → Nc1ccc([N+](=O)[O-])nc1Br + water, O: -29.0